Distorted molecules, computed positions (bohr) and forces (hartree/bohr, ±0.00018). Atoms in the order of the SMILES, hydrogens last

**Brc1ccc([C@@H]2CO2)cc1**

Energy above the relaxed shape: 0.0438 hartree

atom x y z Fx Fy Fz
Br1 6.652 -3.221 -3.477 -0.0001 0.0001 0.0000
C2 3.629 -1.930 -2.085 0.0002 -0.0002 -0.0005
C3 3.382 -1.766 0.524 -0.0002 0.0007 0.0003
C4 1.152 -0.826 1.540 0.0012 -0.0006 -0.0002
C5 -0.814 -0.056 -0.031 -0.0008 -0.0132 -0.0060
C6 -3.180 0.996 1.044 0.0116 -0.0485 -0.0517
C7 -2.816 2.751 2.915 -0.1420 0.1211 0.0249
O8 -3.674 0.462 3.641 0.0085 -0.0463 0.0176
C9 -0.532 -0.254 -2.640 -0.0003 0.0000 0.0008
C10 1.692 -1.184 -3.686 0.0005 0.0004 0.0005
H11 4.906 -2.374 1.737 -0.0001 -0.0001 0.0000
H12 0.912 -0.720 3.566 0.0004 -0.0006 -0.0001
H13 -4.832 0.870 -0.164 0.0014 0.0083 0.0015
H14 -1.310 3.706 3.570 0.0639 0.0141 0.0198
H15 -4.705 4.307 3.096 0.0558 -0.0350 -0.0066
H16 -2.060 0.318 -3.874 -0.0001 -0.0002 0.0000
H17 1.911 -1.340 -5.707 0.0001 0.0000 -0.0004

**O=C(O)N(c1ccc(C(F)(F)F)cc1)C1CCC1**

Energy above the relaxed shape: 0.1383 hartree

atom x y z Fx Fy Fz
O1 -4.806 -0.854 5.413 0.0008 -0.0038 -0.0056
C2 -4.119 -0.099 3.366 -0.0176 0.0031 0.0161
O3 -5.636 1.255 1.813 0.0040 -0.0018 0.0012
N4 -1.797 -0.471 2.326 -0.0188 -0.0274 0.1211
C5 -1.054 0.934 0.529 -0.0529 -0.1656 -0.2097
C6 -0.112 2.886 -0.345 0.0553 0.1367 0.0436
C7 0.530 3.809 -2.711 -0.0009 -0.0122 -0.0440
C8 0.107 2.329 -4.845 0.0121 0.0324 0.0179
C9 0.801 3.387 -7.380 0.0010 0.0017 -0.0001
F10 -0.574 5.438 -7.939 -0.0003 0.0001 -0.0005
F11 0.454 1.725 -9.246 0.0001 0.0000 0.0004
F12 3.229 4.104 -7.451 0.0002 0.0000 -0.0005
C13 -0.962 -0.056 -4.625 -0.0172 -0.0328 0.0309
C14 -1.602 -0.975 -2.248 0.0205 0.0483 0.0164
C15 0.082 -1.885 3.741 0.0047 -0.0075 0.0099
C16 1.385 -4.198 2.546 -0.0003 0.0004 -0.0023
C17 3.760 -3.468 4.082 -0.0004 -0.0002 0.0003
C18 2.715 -0.744 4.228 -0.0006 0.0002 0.0009
H19 -7.210 1.405 2.714 -0.0003 0.0001 0.0004
H20 0.190 4.014 1.331 0.0137 0.0311 -0.0013
H21 1.354 5.667 -2.906 -0.0006 -0.0010 0.0024
H22 -1.290 -1.189 -6.289 -0.0003 -0.0005 -0.0019
H23 -2.444 -2.823 -2.039 -0.0015 -0.0017 0.0042
H24 -0.816 -2.404 5.512 0.0000 -0.0004 0.0003
H25 1.716 -3.903 0.535 -0.0004 0.0002 -0.0002
H26 0.529 -6.041 2.847 -0.0002 0.0003 0.0002
H27 5.587 -3.732 3.185 -0.0004 0.0001 0.0001
H28 3.770 -4.370 5.930 0.0001 0.0002 -0.0001
H29 3.357 0.357 2.611 0.0001 -0.0002 -0.0001
H30 2.983 0.339 5.953 -0.0001 0.0000 0.0002